Reaction energies (computed, gas phase, 298.15 K, ±0.5 to 1 kcal/mol):

{"reaction": "c1cnc2ccc3ncncc3c2c1 + chlorine, ClCl → Clc1ncc2c(ccc3ncccc32)n1 + hydrogen chloride, Cl", "type": "chlorination of the aromatic ring", "delta_h_kcal_per_mol": -29.9, "delta_g_kcal_per_mol": -29.3}
{"reaction": "COC(=O)CNC(=O)C(CC(C)C)[N+](=O)[O-] + methane, C → CCC(C)C + COC(=O)CNC(=O)C[N+](=O)[O-]", "type": "exchange of groups with methane", "delta_h_kcal_per_mol": 7.9, "delta_g_kcal_per_mol": 5.3}
{"reaction": "O=CC1C=CC2=CC=CC21 + bromine, BrBr → O=CC1C=CC2=CC(Br)C(Br)C21", "type": "addition of bromine to the C=C bond", "delta_h_kcal_per_mol": -26.6, "delta_g_kcal_per_mol": -15.5}
{"reaction": "C=Cc1c[nH]c(C(F)(F)F)n1 + hydrogen bromide, Br → FC(F)(F)c1nc(CCBr)c[nH]1", "type": "addition of hydrogen bromide to the C=C bond", "delta_h_kcal_per_mol": -15.3, "delta_g_kcal_per_mol": -4.5}
{"reaction": "CCS(=O)(=O)NCCO → CCS(=O)(=O)NCC=O + hydrogen, [H][H]", "type": "loss of hydrogen from the alcohol", "delta_h_kcal_per_mol": 18.9, "delta_g_kcal_per_mol": 9.5}
{"reaction": "CNS(=O)(=O)CC(C)(C)C + chlorine, ClCl → CC(C)(C)CS(=O)(=O)NCCl + hydrogen chloride, Cl", "type": "chlorination of a saturated carbon", "delta_h_kcal_per_mol": -30.9, "delta_g_kcal_per_mol": -29.6}
{"reaction": "C#CC(C)CC#N + methane, C → C#CCCC#N + ethane, CC", "type": "exchange of groups with methane", "delta_h_kcal_per_mol": 4.5, "delta_g_kcal_per_mol": 3.5}
{"reaction": "CC#CC#CCc1ccc(Cl)cc1 + hydrogen, [H][H] → CC=CC#CCc1ccc(Cl)cc1", "type": "hydrogenation of the C#C bond to C=C", "delta_h_kcal_per_mol": -37.9, "delta_g_kcal_per_mol": -28.4}
{"reaction": "CCc1cnnc(S(=O)(=O)c2ccc(OC)nn2)c1 + chlorine, ClCl → CCc1cnnc(S(=O)(=O)c2ccc(OCCl)nn2)c1 + hydrogen chloride, Cl", "type": "chlorination of a saturated carbon", "delta_h_kcal_per_mol": -27.9, "delta_g_kcal_per_mol": -27.1}
{"reaction": "CSc1nc(CN)co1 + nitric acid, O[N+](=O)[O-] → CSc1nc(CN)c([N+](=O)[O-])o1 + water, O", "type": "nitration of the aromatic ring with nitric acid", "delta_h_kcal_per_mol": -23.3, "delta_g_kcal_per_mol": -21.6}